**Conformers, computed (isolated molecules, atoms numbered as in the SMILES, hydrogens last, machine-learned potential, ±0.4 kJ/mol)**

CC(=O)O[C@@H]1C[C@@H](C#N)CO1

| conformer | shape | relative energy (kJ/mol) |
| --- | --- | --- |
| 1 | C1-C2-O4-C5 -176°; C2-O4-C5-C6 -162° | 0.00 |
| 2 | C1-C2-O4-C5 -175°; C2-O4-C5-C6 -161° | 0.03 |
| 3 | C1-C2-O4-C5 -177°; C2-O4-C5-C6 -85° | 0.90 |
| 4 | C1-C2-O4-C5 177°; C2-O4-C5-C6 61° | 7.50 |
| 5 | C1-C2-O4-C5 174°; C2-O4-C5-C6 58° | 7.52 |

CC(=O)O[C@@H]1C[C@H](C#N)CO1

| conformer | shape | relative energy (kJ/mol) |
| --- | --- | --- |
| 1 | C1-C2-O4-C5 176°; C2-O4-C5-C6 -77° | 0.00 |
| 2 | C1-C2-O4-C5 178°; C2-O4-C5-C6 -78° | 0.15 |
| 3 | C1-C2-O4-C5 -175°; C2-O4-C5-C6 -161° | 2.25 |
| 4 | C1-C2-O4-C5 177°; C2-O4-C5-C6 62° | 9.45 |

CSc1ccc(-c2ccccc2)o1

| conformer | shape | relative energy (kJ/mol) |
| --- | --- | --- |
| 1 | C1-S2-C3-C4 112°; C5-C6-C7-C8 -8° | 0.00 |
| 2 | C1-S2-C3-C4 -1°; C5-C6-C7-C8 -3° | 4.64 |
| 3 | C1-S2-C3-C4 179°; C5-C6-C7-C8 0° | 7.92 |

C=C[C@@H]1NC[C@@H](N(N)B(O)O)[C@@](C)(C=C)O1

| conformer | shape | relative energy (kJ/mol) |
| --- | --- | --- |
| 1 | C1-C2-C3-N4 6°; C5-C6-N7-N8 49°; C6-N7-N8-H25 111°; C6-N7-B9-O10 2°; N7-B9-O10-H27 180°; C2 on C3 equatorial; N7 on C6 equatorial; C13 on C12 equatorial; C14 on C12 axial | 0.00 |
| 2 | C1-C2-C3-N4 5°; C5-C6-N7-N8 48°; C6-N7-N8-H25 -137°; C6-N7-B9-O10 -2°; N7-B9-O10-H27 178°; C2 on C3 equatorial; N7 on C6 equatorial; C13 on C12 equatorial; C14 on C12 axial | 4.90 |
| 3 | C1-C2-C3-N4 -118°; C5-C6-N7-N8 61°; C6-N7-N8-H25 99°; C6-N7-B9-O10 -169°; N7-B9-O10-H27 7° | 6.85 |

CC(=O)C(=O)CO

| conformer | shape | relative energy (kJ/mol) |
| --- | --- | --- |
| 1 | C1-C2-C4-O5 1°; C2-C4-C6-O7 180°; C4-C6-O7-H13 1°; hydrogen bond O7-H···O5 2.07 Å | 0.00 |
| 2 | C1-C2-C4-O5 -15°; C2-C4-C6-O7 -46°; C4-C6-O7-H13 67°; hydrogen bond O7-H···O3 2.15 Å | 8.30 |
| 3 | C1-C2-C4-O5 -1°; C2-C4-C6-O7 180°; C4-C6-O7-H13 180° | 18.16 |

13
CC(=O)C(=O)CO conformer 1, 0.00 kJ/mol
C -2.085 0.557 0.259
C -0.727 0.129 0.716
O -0.421 -0.084 1.867
C 0.341 -0.049 -0.366
O 0.087 0.164 -1.532
C 1.709 -0.493 0.074
O 2.575 -0.614 -1.017
H -2.010 1.469 -0.330
H -2.504 -0.205 -0.398
H -2.726 0.705 1.122
H 1.607 -1.443 0.605
H 2.086 0.231 0.802
H 2.067 -0.367 -1.800

13
CC(=O)C(=O)CO conformer 2, 8.30 kJ/mol
C 0.947 -1.819 -0.458
C 0.695 -0.368 -0.201
O 1.567 0.453 -0.007
C -0.768 0.104 -0.238
O -1.611 -0.604 -0.735
C -1.049 1.493 0.298
O -0.413 1.732 1.532
H 0.493 -2.407 0.340
H 0.463 -2.121 -1.384
H 2.016 -2.000 -0.497
H -2.122 1.576 0.452
H -0.750 2.219 -0.465
H 0.533 1.742 1.362

13
CC(=O)C(=O)CO conformer 3, 18.16 kJ/mol
C -0.934 -0.016 2.061
C -0.066 0.445 0.933
O 0.656 1.417 0.977
C -0.115 -0.386 -0.356
O -0.809 -1.369 -0.422
C 0.749 0.125 -1.481
O 0.605 -0.729 -2.585
H -1.976 -0.015 1.743
H -0.794 0.637 2.915
H -0.691 -1.046 2.316
H 1.778 0.177 -1.113
H 0.439 1.153 -1.695
H 1.158 -0.394 -3.293

C[Si](C)(C)[C@@H](O)/C=C/C(=O)c1ccc(C#N)cc1

| conformer | shape | relative energy (kJ/mol) |
| --- | --- | --- |
| 1 | C1-Si2-C5-O6 -59°; Si2-C5-O6-H29 -177°; Si2-C5-C7-C8 -106°; C7-C8-C9-O10 -7°; C8-C9-C11-C12 -17° | 0.00 |
| 2 | C1-Si2-C5-O6 57°; Si2-C5-O6-H29 -58°; Si2-C5-C7-C8 -111°; C7-C8-C9-O10 5°; C8-C9-C11-C12 -165° | 3.54 |
| 3 | C1-Si2-C5-O6 -175°; Si2-C5-O6-H29 53°; Si2-C5-C7-C8 -117°; C7-C8-C9-O10 -14°; C8-C9-C11-C12 164° | 5.14 |
| 4 | C1-Si2-C5-O6 53°; Si2-C5-O6-H29 179°; Si2-C5-C7-C8 97°; C7-C8-C9-O10 3°; C8-C9-C11-C12 178° | 7.55 |
| 5 | C1-Si2-C5-O6 176°; Si2-C5-O6-H29 -178°; Si2-C5-C7-C8 104°; C7-C8-C9-O10 -154°; C8-C9-C11-C12 37° | 8.71 |